# Geometry and vibrations (computed, isolated molecules, Å, at the energy minimum)

## C=Cc1cccc(OC(C)=O)n1, C9H9NO2

21
C9H9NO2
C 0.824 -2.617 -2.367
C 1.752 -1.894 -1.736
C 1.449 -0.895 -0.704
C 2.474 -0.185 -0.087
C 2.155 0.755 0.887
C 0.828 0.959 1.220
C -0.114 0.194 0.536
O -1.460 0.279 0.860
C -2.068 1.498 0.786
C -3.518 1.362 1.134
O -1.506 2.508 0.474
N 0.156 -0.696 -0.386
H -0.223 -2.490 -2.131
H 1.101 -3.339 -3.120
H 2.800 -2.023 -1.975
H 3.501 -0.368 -0.369
H 2.932 1.321 1.381
H 0.523 1.680 1.961
H -4.006 0.743 0.383
H -3.625 0.863 2.094
H -3.975 2.345 1.160

Vibrational wavenumbers, cm⁻¹: 27, 64, 87, 95, 122, 196, 211, 260, 330, 411, 444, 465, 550, 557, 590, 600, 657, 713, 756, 774, 825, 889, 909, 959, 974, 1001, 1008, 1013, 1033, 1071, 1089, 1112, 1176, 1223, 1249, 1282, 1299, 1330, 1410, 1444, 1474, 1481, 1487, 1490, 1617, 1640, 1683, 1822, 3068, 3144, 3159, 3173, 3184, 3194, 3208, 3236, 3258
Zero-point energy: 428 kJ/mol
Entropy at 298.15 K (vibrations below 60 cm^-1 counted as 60): 441.2 J/(mol K)
Rotational constants (GHz): 1.804, 0.589, 0.471

## C=Cc1cccc(OC)n1, C8H9NO

19
C8H9NO
C -0.690 -1.804 2.189
C 0.172 -0.784 2.194
C 0.447 0.066 1.030
C 1.365 1.101 1.120
C 1.605 1.890 -0.009
C 0.926 1.623 -1.175
C 0.016 0.552 -1.161
O -0.636 0.310 -2.313
C -1.547 -0.785 -2.300
N -0.223 -0.203 -0.112
H -0.853 -2.397 3.076
H -1.239 -2.051 1.292
H 0.720 -0.539 3.096
H 1.881 1.286 2.050
H 2.317 2.702 0.033
H 1.065 2.195 -2.079
H -2.330 -0.627 -1.561
H -1.029 -1.713 -2.068
H -1.966 -0.821 -3.299

Vibrational wavenumbers, cm⁻¹: 84, 122, 159, 184, 215, 251, 284, 447, 457, 467, 565, 570, 627, 720, 721, 759, 828, 893, 942, 951, 1000, 1001, 1014, 1063, 1087, 1105, 1167, 1186, 1223, 1232, 1300, 1324, 1350, 1442, 1456, 1484, 1494, 1507, 1512, 1626, 1633, 1684, 3053, 3130, 3158, 3168, 3172, 3192, 3208, 3225, 3256
Zero-point energy: 405 kJ/mol
Entropy at 298.15 K (vibrations below 60 cm^-1 counted as 60): 389.5 J/(mol K)
Rotational constants (GHz): 1.866, 1.250, 0.752

## CC(=O)Nc1cccc(-c2ccccc2)n1, C13H12N2O

28
C13H12N2O
C -0.533 -1.663 4.698
C -0.916 -0.491 3.829
O -1.605 0.422 4.241
N -0.445 -0.570 2.544
C -0.648 0.313 1.478
C -1.401 1.484 1.574
C -1.511 2.250 0.425
C -0.884 1.849 -0.746
C -0.144 0.667 -0.735
C 0.549 0.171 -1.946
C 0.780 -1.198 -2.105
C 1.413 -1.678 -3.243
C 1.833 -0.798 -4.236
C 1.618 0.566 -4.081
C 0.979 1.048 -2.944
N -0.039 -0.088 0.365
H -1.362 -2.369 4.712
H 0.358 -2.179 4.346
H -0.376 -1.305 5.710
H 0.130 -1.357 2.293
H -1.869 1.756 2.504
H -2.094 3.160 0.444
H -0.985 2.425 -1.653
H 0.454 -1.873 -1.328
H 1.578 -2.740 -3.358
H 2.328 -1.172 -5.121
H 1.953 1.258 -4.840
H 0.839 2.113 -2.825

Vibrational wavenumbers, cm⁻¹: 28, 38, 48, 82, 88, 103, 184, 230, 255, 278, 350, 350, 411, 425, 466, 511, 558, 571, 624, 632, 648, 669, 676, 706, 755, 765, 778, 830, 860, 886, 918, 940, 988, 991, 1007, 1010, 1012, 1018, 1023, 1049, 1058, 1098, 1106, 1114, 1173, 1177, 1201, 1249, 1274, 1307, 1324, 1344, 1355, 1403, 1424, 1478, 1484, 1493, 1498, 1536, 1563, 1619, 1634, 1644, 1653, 1762, 3056, 3133, 3164, 3180, 3187, 3194, 3197, 3206, 3213, 3218, 3261, 3626
Zero-point energy: 588 kJ/mol
Entropy at 298.15 K (vibrations below 60 cm^-1 counted as 60): 493.8 J/(mol K)
Rotational constants (GHz): 1.333, 0.253, 0.215

## CC(=O)Nc1cccc(C(=O)O)n1, C8H8N2O3

21
C8H8N2O3
C 2.600 -2.640 -0.877
C 1.988 -1.654 0.085
O 2.450 -1.445 1.188
N 0.886 -0.998 -0.412
C 0.116 -0.009 0.197
C 0.358 0.491 1.481
C -0.491 1.475 1.961
C -1.543 1.935 1.176
C -1.691 1.372 -0.079
C -2.801 1.817 -0.989
O -3.602 2.656 -0.684
O -2.816 1.194 -2.172
N -0.886 0.422 -0.567
H 3.405 -2.144 -1.418
H 3.027 -3.459 -0.307
H 1.883 -3.027 -1.598
H 0.567 -1.243 -1.334
H 1.182 0.107 2.057
H -0.330 1.880 2.949
H -2.231 2.699 1.501
H -2.071 0.571 -2.158

Vibrational wavenumbers, cm⁻¹: 25, 47, 64, 98, 126, 159, 216, 250, 313, 353, 404, 439, 523, 544, 575, 582, 633, 647, 694, 717, 748, 784, 787, 851, 903, 945, 1004, 1014, 1025, 1033, 1059, 1096, 1159, 1174, 1249, 1255, 1325, 1332, 1405, 1412, 1432, 1478, 1497, 1508, 1560, 1627, 1651, 1771, 1838, 3057, 3134, 3168, 3203, 3234, 3261, 3630, 3644
Zero-point energy: 417 kJ/mol
Entropy at 298.15 K (vibrations below 60 cm^-1 counted as 60): 454.6 J/(mol K)
Rotational constants (GHz): 1.849, 0.428, 0.348

## CC(=O)Nc1cccc(C(N)=O)n1, C8H9N3O2

22
C8H9N3O2
C -3.556 -1.650 0.484
C -2.079 -1.821 0.227
O -1.580 -2.908 0.015
N -1.370 -0.645 0.227
C -0.010 -0.445 -0.023
C 0.888 -1.479 -0.304
C 2.210 -1.134 -0.529
C 2.602 0.197 -0.471
C 1.630 1.141 -0.185
C 2.022 2.593 -0.116
N 1.002 3.435 0.149
O 3.174 2.947 -0.290
N 0.347 0.837 0.036
H -4.072 -1.612 -0.475
H -3.788 -0.745 1.041
H -3.912 -2.519 1.027
H -1.868 0.208 0.417
H 0.540 -2.497 -0.337
H 2.932 -1.908 -0.750
H 3.617 0.522 -0.638
H 1.190 4.417 0.210
H 0.080 3.065 0.283

Vibrational wavenumbers, cm⁻¹: 27, 47, 54, 89, 127, 158, 218, 241, 258, 313, 354, 392, 441, 509, 540, 560, 574, 619, 636, 646, 674, 749, 769, 784, 851, 898, 946, 1001, 1013, 1024, 1032, 1058, 1090, 1104, 1170, 1196, 1249, 1289, 1329, 1400, 1404, 1431, 1479, 1497, 1500, 1560, 1600, 1627, 1647, 1766, 1766, 3057, 3134, 3166, 3201, 3234, 3260, 3608, 3632, 3754
Zero-point energy: 447 kJ/mol
Entropy at 298.15 K (vibrations below 60 cm^-1 counted as 60): 464.5 J/(mol K)
Rotational constants (GHz): 1.860, 0.425, 0.347